Conformers, computed (gas phase, atoms numbered as in the SMILES, hydrogens last, ±0.4 kJ/mol)

**Fc1ccc2nc(S)[nH]c2c1**

conformer: shape | energy above the lowest (kJ/mol)
1: N6-C7-S8-H14 1° | 0.00
2: N6-C7-S8-H14 -179° | 6.32

**CC(C)[C@H]1C(=O)NC(=O)[C@H]1N**

1: C1-C2-C4-C5 -49°; C8-C10-N11-H22 -63° | 0.00
2: C1-C2-C4-C5 -50°; C8-C10-N11-H22 -33° | 0.39
3: C1-C2-C4-C5 170°; C8-C10-N11-H22 -152° | 6.69
4: C1-C2-C4-C5 59°; C8-C10-N11-H22 -177° | 7.78
5: C1-C2-C4-C5 39°; C8-C10-N11-H22 58° | 9.87

**CC(C)[C@H]1C(=O)NC(=O)[C@@H]1N**

1: C1-C2-C4-C5 -60°; C8-C10-N11-H22 55° | 0.00
2: C1-C2-C4-C5 -58°; C8-C10-N11-H22 44° | 0.02
3: C1-C2-C4-C5 -49°; C8-C10-N11-H22 -56° | 1.61
4: C1-C2-C4-C5 178°; C8-C10-N11-H22 -58° | 13.51
5: C1-C2-C4-C5 -50°; C8-C10-N11-H22 -62° | 15.27